## Electron affinities of radicals (calculated, gas phase, 298.15 K, ±2 kJ/mol)

radical: anion | electron affinity (kJ/mol)
CC(=O)CC[NH]: CC(=O)CC[NH-] | 114.0
CC(=O)[CH]CN: CC(=O)[CH-]CN | 184.1
[CH2]C(=O)CCN: [CH2-]C(=O)CCN | 191.0
[CH2]C(=O)CCC(C)=O: [CH2-]C(=O)CCC(C)=O | 205.8
CC(=O)[CH]CC(C)=O: CC(=O)[CH-]CC(C)=O | 210.6
[CH2]C(=O)CCC(=O)CCF: [CH2-]C(=O)CCC(=O)CCF | 225.1
[CH2]C(=O)CCC(=O)Cc1ccc(F)cc1: [CH2-]C(=O)CCC(=O)Cc1ccc(F)cc1 | 226.1
CC(=O)CCC(=O)[CH]CF: CC(=O)CCC(=O)[CH-]CF | 228.3
CC(=O)[CH]CC(=O)CCF: CC(=O)[CH-]CC(=O)CCF | 228.6
CC(=O)CCC(=O)[CH]c1ccc(F)cc1: CC(=O)CCC(=O)[CH-]c1ccc(F)cc1 | 229.7
CC(=O)[CH]CC(=O)Cc1ccc(F)cc1: CC(=O)[CH-]CC(=O)Cc1ccc(F)cc1 | 232.7
CC(=O)C[CH]C(=O)CCF: CC(=O)C[CH-]C(=O)CCF | 238.4
CC(=O)C[CH]C(=O)Cc1ccc(F)cc1: CC(=O)C[CH-]C(=O)Cc1ccc(F)cc1 | 241.8